Computed forces (±0.9 kJ/mol/Å), one bond to hydrogen stretched or pressed. Atoms in the order of the SMILES, hydrogens last

molecule                   bond    relaxed length (Å)  length (Å)  force on H, away from its neighbour (kJ/mol/Å)  energy above the relaxed shape (kJ/mol)
N#Cc1ccc([SiH2]OCC=O)cc1   C9–H19  1.094               1.203       -249.7                                          15.2
C#C[C@](O)(C[C@@H]1CO1)OC  C5–H13  1.091               1.200       -255.5                                          15.5
CC/C=C\c1cccc(COC)c1       C1–H14  1.089               0.958       621.2                                           35.8
C=CCC(=S)Cc1ccc(Cl)cc1     C8–H21  1.082               1.406       -457.5                                          100.0